# Bond lengths and angles (calculated, gas phase, atoms numbered as in the SMILES, hydrogens last)

## CC(=O)/C=C\[C@@H]1C[C@H]1C#N

bond: length (Å)
C1-C2: 1.507
C2=O3: 1.216
C2-C4: 1.485
C4=C5: 1.342
C5-C6: 1.468
C6-C7: 1.505
C7-C8: 1.502
C8-C9: 1.438
C9#N10: 1.157
C8-C6: 1.524

angle: value (degrees)
C1-C2-O3: 121.5
C1-C2-C4: 115.3
O3-C2-C4: 123.2
C2-C4-C5: 126.0
C4-C5-C6: 127.7
C5-C6-C7: 117.9
C5-C6-C8: 116.3
C7-C6-C8: 59.4
C6-C7-C8: 60.9
C7-C8-C9: 119.0
C7-C8-C6: 59.7
C9-C8-C6: 118.1
C8-C9-N10: 179.3

## NC[C@@H]1[C@@H]2[C@@H](N)CCC[C@@H](N)[C@@]21O[C@@H](OC(F)(F)F)C1CCCC1

bond: length (Å)
N1-C2: 1.469
C2-C3: 1.503
C3-C4: 1.515
C4-C5: 1.506
C5-N6: 1.463
C5-C7: 1.526
C7-C8: 1.529
C8-C9: 1.531
C9-C10: 1.539
C10-N11: 1.457
C10-C12: 1.513
C12-O13: 1.424
O13-C14: 1.377
C14-O15: 1.456
O15-C16: 1.335
C16-F17: 1.337
C16-F18: 1.345
C16-F19: 1.321
C14-C20: 1.515
C20-C21: 1.546
C21-C22: 1.529
C22-C23: 1.526
C23-C24: 1.531
C12-C3: 1.502
C24-C20: 1.547
C12-C4: 1.494

angle: value (degrees)
N1-C2-C3: 109.1
C2-C3-C4: 122.3
C2-C3-C12: 123.4
C4-C3-C12: 59.4
C3-C4-C5: 123.8
C3-C4-C12: 59.9
C5-C4-C12: 122.0
C4-C5-N6: 107.4
C4-C5-C7: 110.0
N6-C5-C7: 110.4
C5-C7-C8: 113.9
C7-C8-C9: 117.4
C8-C9-C10: 114.1
C9-C10-N11: 115.6

## NC[C@@H]1[C@@H]2[C@H](N)CCC[C@@H](N)[C@@]21O[C@@H](OC(F)(F)F)C1CCCC1

bond: length (Å)
N1-C2: 1.470
C2-C3: 1.505
C3-C4: 1.530
C4-C5: 1.523
C5-N6: 1.466
C5-C7: 1.556
C7-C8: 1.530
C8-C9: 1.530
C9-C10: 1.531
C10-N11: 1.462
C10-C12: 1.507
C12-O13: 1.421
O13-C14: 1.375
C14-O15: 1.468
O15-C16: 1.333
C16-F17: 1.341
C16-F18: 1.338
C16-F19: 1.328
C14-C20: 1.514
C20-C21: 1.540
C21-C22: 1.527
C22-C23: 1.526
C23-C24: 1.533
C12-C3: 1.498
C24-C20: 1.550
C12-C4: 1.493

angle: value (degrees)
N1-C2-C3: 110.1
C2-C3-C4: 127.3
C2-C3-C12: 123.2
C4-C3-C12: 59.1
C3-C4-C5: 128.4
C3-C4-C12: 59.4
C5-C4-C12: 123.1
C4-C5-N6: 112.2
C4-C5-C7: 113.1
N6-C5-C7: 109.0
C5-C7-C8: 117.3
C7-C8-C9: 114.7
C8-C9-C10: 113.2
C9-C10-N11: 115.2

## N#C[C@@H]1CC[C@@H]2C[C@@H](CCCc3ncnnc3Br)[C@@H]2C1

bond: length (Å)
N1#C2: 1.157
C2-C3: 1.469
C3-C4: 1.535
C4-C5: 1.523
C5-C6: 1.527
C6-C7: 1.545
C7-C8: 1.547
C8-C9: 1.513
C9-C10: 1.523
C10-C11: 1.531
C11-C12: 1.492
C12:N13: 1.324
N13:C14: 1.339
C14:N15: 1.324
N15:N16: 1.338
N16:C17: 1.313
C17-Br18: 1.886
C8-C19: 1.552
C19-C20: 1.521
C20-C3: 1.537
C19-C6: 1.550
C17:C12: 1.411

angle: value (degrees)
N1-C2-C3: 179.3
C2-C3-C4: 110.7
C2-C3-C20: 111.3
C4-C3-C20: 110.8
C3-C4-C5: 110.9
C4-C5-C6: 112.1
C5-C6-C7: 112.3
C5-C6-C19: 112.3
C7-C6-C19: 87.5
C6-C7-C8: 88.5
C7-C8-C9: 118.9
C7-C8-C19: 87.3
C9-C8-C19: 118.6
C8-C9-C10: 112.3

## CC(C)(C)[C@@H](O)[C@@H]1OC[C@@H](NN)[C@@H]1C(O)O

bond: length (Å)
C1-C2: 1.528
C2-C3: 1.527
C2-C4: 1.530
C2-C5: 1.543
C5-O6: 1.428
C5-C7: 1.520
C7-O8: 1.428
O8-C9: 1.427
C9-C10: 1.531
C10-N11: 1.462
N11-N12: 1.428
C10-C13: 1.531
C13-C14: 1.527
C14-O15: 1.391
C14-O16: 1.419
C13-C7: 1.535

angle: value (degrees)
C1-C2-C3: 109.7
C1-C2-C4: 108.7
C1-C2-C5: 110.0
C3-C2-C4: 108.9
C3-C2-C5: 112.4
C4-C2-C5: 107.1
C2-C5-O6: 110.7
C2-C5-C7: 116.3
O6-C5-C7: 109.7
C5-C7-O8: 108.9
C5-C7-C13: 119.1
O8-C7-C13: 104.9
C7-O8-C9: 108.2
O8-C9-C10: 107.4